Conformers, computed (gas phase, atoms numbered as in the SMILES, hydrogens last, ±0.4 kJ/mol):

**O=CN(Cc1ccc(Cl)cc1)CC(F)F**

| conformer | shape | relative energy (kJ/mol) |
| --- | --- | --- |
| 1 | O1-C2-N3-C4 177°; C2-N3-C4-C5 118°; N3-C4-C5-C6 121°; C2-N3-C12-C13 84°; N3-C12-C13-F14 179° | 0.0 |
| 2 | O1-C2-N3-C4 0°; C2-N3-C4-C5 -101°; N3-C4-C5-C6 -116°; C2-N3-C12-C13 87°; N3-C12-C13-F14 -179° | 3.4 |
| 3 | O1-C2-N3-C4 5°; C2-N3-C4-C5 100°; N3-C4-C5-C6 -71°; C2-N3-C12-C13 110°; N3-C12-C13-F14 -175° | 3.9 |
| 4 | O1-C2-N3-C4 2°; C2-N3-C4-C5 104°; N3-C4-C5-C6 114°; C2-N3-C12-C13 102°; N3-C12-C13-F14 -58° | 5.8 |

**C[C@@H]1C[C@@]2(OC(F)(F)F)CC[C@]2([C@H](C)c2c(F)cncc2C#N)C1**

| conformer | shape | relative energy (kJ/mol) |
| --- | --- | --- |
| 1 | C3-C4-O5-C6 92°; C4-O5-C6-F7 -146°; C11-C12-C13-C14 -78°; C12-C13-C15-C16 81° | 0.0 |
| 2 | C3-C4-O5-C6 91°; C4-O5-C6-F7 -24°; C11-C12-C13-C14 46°; C12-C13-C15-C16 81° | 0.9 |
| 3 | C3-C4-O5-C6 91°; C4-O5-C6-F7 98°; C11-C12-C13-C14 28°; C12-C13-C15-C16 61° | 1.7 |
| 4 | C3-C4-O5-C6 92°; C4-O5-C6-F7 95°; C11-C12-C13-C14 -10°; C12-C13-C15-C16 62° | 4.9 |

**CNc1cnc(Sc2cnccn2)nc1**

| conformer | shape | relative energy (kJ/mol) |
| --- | --- | --- |
| 1 | C1-N2-C3-C4 16°; N5-C6-S7-C8 12°; C6-S7-C8-C9 46° | 0.0 |
| 2 | C1-N2-C3-C4 165°; N5-C6-S7-C8 -11°; C6-S7-C8-C9 -53° | 0.7 |
| 3 | C1-N2-C3-C4 -16°; N5-C6-S7-C8 168°; C6-S7-C8-C9 -46° | 0.7 |
| 4 | C1-N2-C3-C4 165°; N5-C6-S7-C8 87°; C6-S7-C8-C9 -178° | 7.2 |